Bond strengths, computed (isolated molecules, 298.15 K, from a machine-learned potential, ±0.5 kcal/mol)

C=C(C)CC(C=O)c1ccncc1

bond	radicals formed	bond dissociation enthalpy (kcal/mol)
C-C	C=[C]CC(C=O)c1ccncc1 + methyl radical ([CH3])	99.5
C-C	C=[C]C + [CH2]C(C=O)c1ccncc1	99.1
C-C	[CH2]C(=C)C + O=C[CH]c1ccncc1	60.6
C-C	C=C(C)C[CH]c1ccncc1 + formyl radical ([CH]=O)	70.7
C-C	C=C(C)C[CH]C=O + [c]1ccncc1	91.9
C-H	[CH]=C(C)CC(C=O)c1ccncc1 + hydrogen atom ([H])	111.6
C-H	[CH2]C(=C)CC(C=O)c1ccncc1 + hydrogen atom ([H])	89.4
C-H	C=C(C)[CH]C(C=O)c1ccncc1 + hydrogen atom ([H])	87.6
C-H	C=C(C)C[C](C=O)c1ccncc1 + hydrogen atom ([H])	83.5
C-H	C=C(C)CC([C]=O)c1ccncc1 + hydrogen atom ([H])	90.0
C-H	C=C(C)CC(C=O)c1[c]cncc1 + hydrogen atom ([H])	113.1
C-H	C=C(C)CC(C=O)c1c[c]ncc1 + hydrogen atom ([H])	107.3

COC(=O)c1cc(NC(C)=O)on1

bond	radicals formed	bond dissociation enthalpy (kcal/mol)
C-O	methyl radical ([CH3]) + CC(=O)Nc1cc(C([O])=O)no1	89.4
C-O	methoxy radical (C[O]) + CC(=O)Nc1cc([C]=O)no1	100.6
C-C	CO[C]=O + CC(=O)Nc1c[c]no1	107.1
C-N	COC(=O)c1c[c]on1 + CC([NH])=O	117.8
C-N	COC(=O)c1cc([NH])on1 + acetyl radical (C[C]=O)	78.8
C-C	COC(=O)c1cc(N[C]=O)on1 + methyl radical ([CH3])	90.5
C-H	[CH2]OC(=O)c1cc(NC(C)=O)on1 + hydrogen atom ([H])	99.5
C-H	COC(=O)c1[c]c(NC(C)=O)on1 + hydrogen atom ([H])	124.2
N-H	COC(=O)c1cc([N]C(C)=O)on1 + hydrogen atom ([H])	94.7
C-H	[CH2]C(=O)Nc1cc(C(=O)OC)no1 + hydrogen atom ([H])	97.9

CN(C)C1(CN)CCC1

bond	radicals formed	bond dissociation enthalpy (kcal/mol)
C-N	methyl radical ([CH3]) + C[N]C1(CN)CCC1	76.1
C-N	C[N]C + NC[C]1CCC1	79.6
C-C	CN(C)[C]1CCC1 + [CH2]N	73.5
C-N	[CH2]C1(N(C)C)CCC1 + amino radical ([NH2])	84.4
C-H	[CH2]N(C)C1(CN)CCC1 + hydrogen atom ([H])	89.4
C-H	CN(C)C1([CH]N)CCC1 + hydrogen atom ([H])	90.1
N-H	CN(C)C1(C[NH])CCC1 + hydrogen atom ([H])	98.3
C-H	CN(C)C1(CN)[CH]CC1 + hydrogen atom ([H])	99.0
C-H	CN(C)C1(CN)C[CH]C1 + hydrogen atom ([H])	99.9

CSc1ccc(C#CC2(C(N)=O)CCC2(Cl)C=CS(C)(=O)=O)cc1

bond	radicals formed	bond dissociation enthalpy (kcal/mol)
C-S	methyl radical ([CH3]) + CS(=O)(=O)C=CC1(Cl)CCC1(C#Cc1ccc([S])cc1)C(N)=O	67.5
C-S	C[S] + CS(=O)(=O)C=CC1(Cl)CCC1(C#Cc1cc[c]cc1)C(N)=O	87.0
C-C	CSc1cc[c]cc1 + [C]#CC1(C(N)=O)CCC1(Cl)C=CS(C)(=O)=O	144.5
C-C	[C]#Cc1ccc(SC)cc1 + CS(=O)(=O)C=CC1(Cl)CC[C]1C(N)=O	119.7
C-C	CSc1ccc(C#C[C]2CCC2(Cl)C=CS(C)(=O)=O)cc1 + N[C]=O	74.5
C-N	CSc1ccc(C#CC2([C]=O)CCC2(Cl)C=CS(C)(=O)=O)cc1 + amino radical ([NH2])	103.2
C-Cl	CSc1ccc(C#CC2(C(N)=O)CC[C]2C=CS(C)(=O)=O)cc1 + chlorine atom ([Cl])	70.6
C-C	CSc1ccc(C#CC2(C(N)=O)CC[C]2Cl)cc1 + [CH]=CS(C)(=O)=O	101.7
C-S	[CH]=CC1(Cl)CCC1(C#Cc1ccc(SC)cc1)C(N)=O + C[S](=O)=O	84.1
C-S	CSc1ccc(C#CC2(C(N)=O)CCC2(Cl)C=C[S](=O)=O)cc1 + methyl radical ([CH3])	72.6
C-H	[CH2]Sc1ccc(C#CC2(C(N)=O)CCC2(Cl)C=CS(C)(=O)=O)cc1 + hydrogen atom ([H])	94.2
C-H	CSc1[c]cc(C#CC2(C(N)=O)CCC2(Cl)C=CS(C)(=O)=O)cc1 + hydrogen atom ([H])	113.4
C-H	CSc1c[c]c(C#CC2(C(N)=O)CCC2(Cl)C=CS(C)(=O)=O)cc1 + hydrogen atom ([H])	113.5
N-H	CSc1ccc(C#CC2(C([NH])=O)CCC2(Cl)C=CS(C)(=O)=O)cc1 + hydrogen atom ([H])	115.2
C-H	CSc1ccc(C#CC2(C(N)=O)[CH]CC2(Cl)C=CS(C)(=O)=O)cc1 + hydrogen atom ([H])	103.0
C-H	CSc1ccc(C#CC2(C(N)=O)C[CH]C2(Cl)C=CS(C)(=O)=O)cc1 + hydrogen atom ([H])	101.5
C-H	CSc1ccc(C#CC2(C(N)=O)CCC2(Cl)[C]=CS(C)(=O)=O)cc1 + hydrogen atom ([H])	109.8
C-H	CSc1ccc(C#CC2(C(N)=O)CCC2(Cl)C=[C]S(C)(=O)=O)cc1 + hydrogen atom ([H])	112.1
C-H	[CH2]S(=O)(=O)C=CC1(Cl)CCC1(C#Cc1ccc(SC)cc1)C(N)=O + hydrogen atom ([H])	104.2

C#Cc1ccc(CC)cc1

bond	radicals formed	bond dissociation enthalpy (kcal/mol)
C-C	[C]#C + CCc1cc[c]cc1	140.1
C-C	C#Cc1cc[c]cc1 + ethyl radical ([CH2]C)	102.6
C-C	C#Cc1ccc([CH2])cc1 + methyl radical ([CH3])	76.5
C-H	[C]#Cc1ccc(CC)cc1 + hydrogen atom ([H])	130.0
C-H	C#Cc1[c]cc(CC)cc1 + hydrogen atom ([H])	113.8
C-H	C#Cc1c[c]c(CC)cc1 + hydrogen atom ([H])	112.7
C-H	C#Cc1ccc([CH]C)cc1 + hydrogen atom ([H])	86.4
C-H	C#Cc1ccc(C[CH2])cc1 + hydrogen atom ([H])	101.8

CPc1ccc(F)cc1

bond	radicals formed	bond dissociation enthalpy (kcal/mol)
C-P	methyl radical ([CH3]) + Fc1ccc([PH])cc1	68.6
C-P	C[PH] + Fc1cc[c]cc1	85.1
C-F	CPc1cc[c]cc1 + fluorine atom ([F])	126.6
C-H	[CH2]Pc1ccc(F)cc1 + hydrogen atom ([H])	97.6
P-H	C[P]c1ccc(F)cc1 + hydrogen atom ([H])	76.5
C-H	CPc1[c]cc(F)cc1 + hydrogen atom ([H])	112.1
C-H	CPc1c[c]c(F)cc1 + hydrogen atom ([H])	114.8